## Computed geometry of c1cc([C@@H]2CO2)oc1C1CC1, C9H10O2 (isolated molecules, Å, at the energy minimum)

Rotational constants (GHz): 3.918, 0.545, 0.510

21
c1cc([C@@H]2CO2)oc1C1CC1
C -0.6696 2.4069 -1.2382
H 1.5695 -0.2967 1.8976
H 0.2574 -2.5749 -0.8690
C 0.0284 -2.1570 0.1019
H -1.6432 -3.6038 0.3466
O -0.4092 0.0819 -0.6737
H 1.2649 3.1857 -1.9322
C 0.1929 3.3119 -2.0074
O -0.4459 3.7437 -0.8041
C 0.7277 1.4224 0.7063
C 0.2880 -3.0333 1.2920
H -0.1849 3.7686 -2.9130
H 0.6050 -2.5499 2.2032
C 0.2463 -0.7134 0.2279
C 0.9556 0.0599 1.0895
C -0.0967 1.3714 -0.3672
H 0.7283 -4.0010 1.1109
H 1.1121 2.3176 1.1612
H -1.7377 -2.1468 1.4422
H -1.6657 2.2046 -1.6147
C -1.1229 -2.7978 0.8401